## Calculated enthalpies of isomers of C10H19N (isolated molecules, 298.15 K, machine-learned potential, ±0.9 kJ/mol)

{"isomer": "CC(C)(C)/C(=C/CN)C1CC1", "delta_h_relative_to_the_lowest_isomer_listed_kj_per_mol": 0.0}
{"isomer": "CC(C)(C)/C(=C\\CN)C1CC1", "delta_h_relative_to_the_lowest_isomer_listed_kj_per_mol": 6.7}